Geometry of C#C[C@@H]1CCCC[C@@H]1S, C8H12S, calculated (gas phase, Å, at the energy minimum):

21
C8H12S
C -2.3752 0.6171 1.5117
C -1.2245 0.2774 1.3865
C 0.1734 -0.1237 1.2061
C 1.0153 1.0541 0.6869
C 0.6061 1.4576 -0.7242
C 0.7038 0.2726 -1.6790
C -0.1189 -0.9142 -1.1810
C 0.2946 -1.3093 0.2315
S -0.5549 -2.7969 0.8279
H -3.3855 0.9180 1.6384
H 0.5554 -0.4430 2.1773
H 0.9219 1.8947 1.3744
H 2.0637 0.7436 0.6893
H 1.2369 2.2767 -1.0710
H -0.4216 1.8283 -0.7068
H 1.7512 -0.0313 -1.7698
H 0.3707 0.5596 -2.6769
H -0.0029 -1.7728 -1.8414
H -1.1805 -0.6531 -1.1732
H 1.3473 -1.6060 0.2234
H -1.7763 -2.2495 0.8701

Rotational constants (GHz): 1.797, 1.215, 0.912